## Computed binding of pairs of molecules (isolated molecules, best geometry found, against the relaxed molecules far apart, machine-learned potential, ±0.1 kcal/mol)

{"pair": "COC[C@@H]1CO1 with C1CCOC1", "interaction_energy_kcal_per_mol": -4.2, "closest_contact": "H···H 2.37 Å"}
{"pair": "NC(=O)CO[SiH3] with CC(N)=O", "interaction_energy_kcal_per_mol": -10.4, "closest_contact": "O···H 1.91 Å"}
{"pair": "C#C/C=C/C#N with O=c1cccc[nH]1", "interaction_energy_kcal_per_mol": -10.8, "closest_contact": "N···H 2.03 Å"}